Conformers of O=C(/C=C/Cc1ccccc1)C[N+](=O)[O-] (computed, gas phase, atoms numbered as in the SMILES, hydrogens last, from a machine-learned potential, ±0.4 kJ/mol):

{"conformer": "1", "shape": "O1-C2-C3-C4 -7°; C3-C4-C5-C6 -3°; C4-C5-C6-C7 84°; O1-C2-C12-N13 153°; C2-C12-N13-O14 -71°", "delta_e_kj_per_mol": 0.00}
{"conformer": "2", "shape": "O1-C2-C3-C4 167°; C3-C4-C5-C6 -1°; C4-C5-C6-C7 92°; O1-C2-C12-N13 125°; C2-C12-N13-O14 129°", "delta_e_kj_per_mol": 1.20}
{"conformer": "3", "shape": "O1-C2-C3-C4 180°; C3-C4-C5-C6 0°; C4-C5-C6-C7 -89°; O1-C2-C12-N13 0°; C2-C12-N13-O14 -90°", "delta_e_kj_per_mol": 2.54}
{"conformer": "4", "shape": "O1-C2-C3-C4 179°; C3-C4-C5-C6 -121°; C4-C5-C6-C7 -100°; O1-C2-C12-N13 0°; C2-C12-N13-O14 89°", "delta_e_kj_per_mol": 2.93}